**Geometry, computed (gas phase, Å, at the energy minimum)**

35
C13H14N4O2S2
H 1.12 -0.07 -0.05
H -1.04 3.88 -3.74
H 4.25 -3.41 2.70
O -2.88 0.62 -2.52
H -1.86 2.75 -1.81
C -0.01 -0.77 1.47
C 1.05 -2.37 3.02
C -0.77 2.78 -1.88
N -1.75 -0.25 -2.60
H -2.16 -1.75 3.88
C -0.16 -2.45 3.75
N 3.33 -2.08 1.44
H 1.16 4.88 -2.77
C 1.13 -1.54 1.88
H -2.03 -0.28 1.90
H -1.94 -0.81 -3.42
S -0.49 1.61 -4.26
C -1.23 -1.70 3.33
H 2.26 -3.75 4.17
H 0.25 -0.26 -2.94
H -2.98 0.71 -1.56
H 0.90 1.49 -1.55
C -0.53 0.50 -2.80
C -0.72 0.79 -0.31
S 1.34 3.74 -3.45
N 2.25 -1.41 1.13
N 0.19 0.01 0.34
H -0.22 -3.09 4.61
C -0.19 1.40 -1.60
C -0.37 3.14 -3.30
H -0.39 3.52 -1.17
C -1.17 -0.85 2.20
O -1.86 0.97 0.08
C 2.22 -3.08 3.32
C 3.31 -2.90 2.52

Structure: O=C(Nc1cccc2ccnnc12)[C@@H]1C[C@@H](S)S[C@@H]1NO

35
C13H14N4O2S2
N -0.09 0.55 -0.00
C 2.17 1.10 0.72
H 2.31 -0.18 2.49
C -1.46 0.66 -0.22
C 0.71 1.51 0.54
N -2.18 -2.85 0.11
H -3.92 -3.89 -0.21
H -5.29 -1.86 -0.77
C -4.23 -1.78 -0.54
H 2.33 -2.16 0.82
C 4.34 0.67 -0.30
C -3.60 -0.54 -0.53
H 2.60 1.90 1.32
S 5.13 -0.01 -1.78
H 2.85 1.99 -1.16
H 2.44 0.26 -1.24
O 0.73 -1.73 1.86
H -0.09 -1.82 1.33
C 2.47 -0.24 1.42
O 0.34 2.64 0.82
H 0.32 -0.37 -0.07
H 4.89 1.54 0.02
C -2.12 1.85 -0.46
H -1.57 2.77 -0.43
H -3.99 2.80 -0.92
N 1.70 -1.37 0.88
C 2.89 1.04 -0.62
N -1.56 -1.70 0.10
C -4.24 0.70 -0.79
H -5.29 0.71 -1.02
C -3.49 -2.90 -0.23
C -2.21 -0.56 -0.23
C -3.50 1.85 -0.74
H 6.37 -0.08 -1.27
S 4.24 -0.50 1.10

Structure: O=C(Nc1cccc2ccnnc12)[C@@H]1C[C@H](S)S[C@@H]1NO

35
C13H14N4O2S2
C 1.52 -3.17 1.11
S 3.71 -1.64 1.07
N -0.17 2.18 -1.01
H 3.31 -3.81 0.09
N -0.49 -0.40 -0.40
C -2.26 3.98 -1.11
H 1.01 -4.09 0.84
H -0.67 5.30 -1.70
C -0.27 -1.57 0.26
C -1.62 0.40 -0.35
H 1.77 -0.22 1.23
H -3.02 -1.06 0.31
C 3.03 -3.33 1.03
H 1.36 -2.35 -0.87
H 1.23 -2.91 2.13
O -1.11 -2.19 0.88
S 3.76 -4.39 2.29
H 3.40 -3.63 3.33
H -4.67 2.86 -0.38
H -3.04 4.72 -1.15
C -2.54 2.65 -0.73
H -4.94 0.50 0.29
H 0.34 0.03 -0.82
H 3.00 -0.44 -1.34
C -0.96 4.30 -1.40
N 0.07 3.42 -1.35
C -2.88 -0.03 0.01
C -3.97 0.87 0.00
C 2.16 -0.87 0.45
C 1.18 -2.03 0.16
N 2.28 -0.05 -0.74
O 2.75 1.24 -0.40
C -3.82 2.18 -0.37
C -1.44 1.77 -0.72
H 2.00 1.80 -0.64

Structure: O=C(Nc1cccc2ccnnc12)[C@@H]1C[C@H](S)S[C@H]1NO

33
C12H20O
H 2.48 -0.45 -0.25
H 2.71 1.19 -0.82
C -2.71 0.96 3.80
O -2.09 -0.80 2.32
C 0.30 -2.03 -3.59
C 0.66 0.40 -1.08
H 0.37 -0.68 1.47
H -1.30 0.00 -0.17
H -3.52 0.30 4.08
H -3.11 1.86 3.33
C 2.00 0.53 -0.32
H 0.60 1.16 -1.86
H 0.26 -3.09 -3.32
C -0.66 -1.19 -2.72
H -1.55 -1.67 -2.33
H 2.36 0.73 1.85
H 0.13 0.90 3.42
C -0.49 0.97 2.51
H 1.77 -0.42 -3.45
H -2.15 1.28 4.69
C -1.79 0.27 2.82
H 0.54 -1.74 -0.99
H -0.69 2.03 2.37
H -0.94 -0.27 -3.22
C 0.26 0.40 1.32
H 2.37 -1.90 -2.67
H 0.21 -1.95 -4.67
H -0.78 1.68 -0.06
C 1.48 -1.32 -2.90
C 1.63 1.02 1.09
H 1.54 2.11 1.10
C 0.52 -0.95 -1.75
C -0.43 0.64 -0.02

Structure: CC(=O)C[C@@H]1CC[C@@H](C2CCC2)C1